Computed positions (Å), a molecule relaxed and distorted. Atoms in the order of the SMILES, hydrogens last

## COC(=O)[C@H](Cc1ccc(OC)cc1)N=O

2838 meV higher:
C1: at (1.329, 1.908, -2.749)
O2: at (1.403, 0.512, -2.430)
C3: at (2.128, 0.233, -1.343)
O4: at (2.710, 1.053, -0.683)
C5: at (2.120, -1.248, -1.045)
C6: at (1.757, -1.493, 0.426)
C7: at (0.368, -1.002, 0.729)
C8: at (0.153, 0.260, 1.269)
C9: at (-1.136, 0.738, 1.507)
C10: at (-2.231, -0.061, 1.199)
O11: at (-3.528, 0.301, 1.390)
C12: at (-3.759, 1.583, 1.941)
C13: at (-2.031, -1.333, 0.657)
C14: at (-0.790, -1.494, 0.552)
N15: at (3.518, -1.764, -1.235)
O16: at (3.527, -2.903, -1.624)
H17: at (0.690, 1.972, -3.622)
H18: at (2.320, 2.297, -2.964)
H19: at (0.900, 2.457, -1.914)
H20: at (1.454, -1.788, -1.716)
H21: at (2.492, -0.982, 1.048)
H22: at (1.834, -2.565, 0.609)
H23: at (1.002, 0.888, 1.505)
H24: at (-1.263, 1.722, 1.933)
H25: at (-4.836, 1.685, 2.018)
H26: at (-3.312, 1.673, 2.932)
H27: at (-3.365, 2.368, 1.293)
H28: at (-2.894, -1.942, 0.430)
H29: at (-0.603, -2.780, 0.010)

Relaxed:
C1: at (1.329, 1.908, -2.749)
O2: at (1.403, 0.512, -2.430)
C3: at (2.128, 0.233, -1.343)
O4: at (2.710, 1.053, -0.683)
C5: at (2.120, -1.248, -1.045)
C6: at (1.757, -1.493, 0.426)
C7: at (0.368, -1.002, 0.729)
C8: at (0.153, 0.260, 1.269)
C9: at (-1.136, 0.738, 1.507)
C10: at (-2.231, -0.061, 1.199)
O11: at (-3.528, 0.301, 1.390)
C12: at (-3.759, 1.583, 1.941)
C13: at (-2.031, -1.333, 0.657)
C14: at (-0.747, -1.791, 0.426)
N15: at (3.518, -1.764, -1.235)
O16: at (3.527, -2.903, -1.624)
H17: at (0.690, 1.972, -3.622)
H18: at (2.320, 2.297, -2.964)
H19: at (0.900, 2.457, -1.914)
H20: at (1.454, -1.788, -1.716)
H21: at (2.492, -0.982, 1.048)
H22: at (1.834, -2.565, 0.609)
H23: at (1.002, 0.888, 1.505)
H24: at (-1.263, 1.722, 1.933)
H25: at (-4.836, 1.685, 2.018)
H26: at (-3.312, 1.673, 2.932)
H27: at (-3.365, 2.368, 1.293)
H28: at (-2.894, -1.942, 0.430)
H29: at (-0.603, -2.780, 0.010)